Computed conformers (gas phase, atoms numbered as in the SMILES, hydrogens last, machine-learned potential, ±0.4 kJ/mol):

CP(C)[C@@]12CCCC[C@H]1C2:

conformer	shape	relative energy (kJ/mol)
1	C1-P2-C4-C5 87°; P2 on C4 axial; C10 on C4 equatorial; C10 on C9 equatorial	0.0
2	C1-P2-C4-C5 -5°	4.9
3	C1-P2-C4-C5 -162°; P2 on C4 axial; C10 on C4 equatorial; C10 on C9 equatorial	20.1
4	C1-P2-C4-C5 -60°	27.8

C=C(C)[C@@H](CCF)C(=O)O:

conformer	shape	relative energy (kJ/mol)
1	C1-C2-C4-C5 122°; C2-C4-C5-C6 -171°; C4-C5-C6-F7 61°; C2-C4-C8-O9 -97°; C4-C8-O10-H21 -178°	0.0
2	C1-C2-C4-C5 121°; C2-C4-C5-C6 -59°; C4-C5-C6-F7 -61°; C2-C4-C8-O9 -92°; C4-C8-O10-H21 -178°	0.9
3	C1-C2-C4-C5 -40°; C2-C4-C5-C6 -169°; C4-C5-C6-F7 61°; C2-C4-C8-O9 -106°; C4-C8-O10-H21 -177°	1.9
4	C1-C2-C4-C5 122°; C2-C4-C5-C6 -59°; C4-C5-C6-F7 -62°; C2-C4-C8-O9 -9°; C4-C8-O10-H21 -180°	4.6
5	C1-C2-C4-C5 115°; C2-C4-C5-C6 -62°; C4-C5-C6-F7 -61°; C2-C4-C8-O9 90°; C4-C8-O10-H21 179°	7.3

OCC/C=C(/O)C1CC1:

conformer	shape	relative energy (kJ/mol)
1	H10-O1-C2-C3 54°; O1-C2-C3-C4 -62°; C2-C3-C4-C5 105°; C4-C5-O6-H16 -170°; C4-C5-C7-C8 125°	0.0
2	H10-O1-C2-C3 -65°; O1-C2-C3-C4 59°; C2-C3-C4-C5 113°; C4-C5-O6-H16 170°; C4-C5-C7-C8 -121°	5.9
3	H10-O1-C2-C3 -176°; O1-C2-C3-C4 63°; C2-C3-C4-C5 121°; C4-C5-O6-H16 -3°; C4-C5-C7-C8 -124°	6.8
4	H10-O1-C2-C3 -180°; O1-C2-C3-C4 -176°; C2-C3-C4-C5 -115°; C4-C5-O6-H16 4°; C4-C5-C7-C8 120°	6.8
5	H10-O1-C2-C3 -65°; O1-C2-C3-C4 58°; C2-C3-C4-C5 93°; C4-C5-O6-H16 -1°; C4-C5-C7-C8 140°	7.6

OCC/C=C(\O)C1CC1:

conformer	shape	relative energy (kJ/mol)
1	H10-O1-C2-C3 163°; O1-C2-C3-C4 -72°; C2-C3-C4-C5 77°; C4-C5-O6-H16 -25°; C4-C5-C7-C8 -91°; hydrogen bond O6-H···O1 1.84 Å	0.0
2	H10-O1-C2-C3 162°; O1-C2-C3-C4 -73°; C2-C3-C4-C5 75°; C4-C5-O6-H16 -23°; C4-C5-C7-C8 21°; hydrogen bond O6-H···O1 1.84 Å	2.5
3	H10-O1-C2-C3 -71°; O1-C2-C3-C4 -76°; C2-C3-C4-C5 50°; C4-C5-O6-H16 -9°; C4-C5-C7-C8 95°; hydrogen bond O6-H···O1 1.76 Å	6.6
4	H10-O1-C2-C3 0°; O1-C2-C3-C4 -65°; C2-C3-C4-C5 85°; C4-C5-O6-H16 -170°; C4-C5-C7-C8 102°	10.0